## Acidities, computed (gas phase, 298.15 K, ±2 kJ/mol)

### Oc1cccc(S)c1

ion formed: atom | deprotonation enthalpy (kJ/mol)
- Oc1cccc([S-])c1: S | 1413.8
- [O-]c1cccc(S)c1: O | 1438.7

### CCOC(=O)C(O)OC

- CCOC(=O)C([O-])OC: O | 1502.2
- CCOC(=O)[C-](O)OC: C | 1574.0

### C#CCC=CCC(N)=O

- C#CCC=C[CH-]C(N)=O: C | 1490.5
- C#CCC=CCC([NH-])=O: N | 1499.4
- [C-]#CCC=CCC(N)=O: C | 1523.1

### COC(=O)CC(C)SC

- COC(=O)[CH-]C(C)SC: C | 1525.8

### O=C(OCCO)C(O)S

- O=C(OCCO)C(O)[S-]: S | 1374.9
- O=C(OCCO)[C-](O)S: C | 1477.5
- O=C(OCC[O-])C(O)S: O | 1527.4